Electron affinities of radicals (calculated, isolated molecules, 298.15 K, from a machine-learned potential, ±0.6 kcal/mol)

radical	anion	electron affinity (kcal/mol)
N#Cc1ccc(C2C=CC(CC[O])C=C2)cc1	N#Cc1ccc(C2C=CC(CC[O-])C=C2)cc1	57.7